# Computed conformers (gas phase, atoms numbered as in the SMILES, hydrogens last, ±0.1 kcal/mol)

## O=C(O)CCC(=O)/C=C(\O)C(F)(F)F

conformer	shape	relative energy (kcal/mol)
1	O1-C2-O3-H15 0°; O1-C2-C4-C5 -10°; C2-C4-C5-C6 -67°; C4-C5-C6-O7 -13°; C5-C6-C8-C9 179°; hydrogen bond O10-H···O7 1.68 Å	0.00
2	O1-C2-O3-H15 0°; O1-C2-C4-C5 -1°; C2-C4-C5-C6 -180°; C4-C5-C6-O7 -2°; C5-C6-C8-C9 -180°; hydrogen bond O10-H···O7 1.68 Å	0.85
3	O1-C2-O3-H15 0°; O1-C2-C4-C5 121°; C2-C4-C5-C6 179°; C4-C5-C6-O7 -2°; C5-C6-C8-C9 179°; hydrogen bond O10-H···O7 1.69 Å	2.22

## O=S(=O)(N[C@]12CCS[C@H]1CC2)[C@H]1CCSC1

conformer	shape	relative energy (kcal/mol)
1	O1-S2-N4-C5 21°; S2-N4-C5-C6 161°; O1-S2-C12-C13 63°	0.00
2	O1-S2-N4-C5 -10°; S2-N4-C5-C6 -180°; O1-S2-C12-C13 -180°	0.62
3	O1-S2-N4-C5 9°; S2-N4-C5-C6 171°; O1-S2-C12-C13 65°	0.96
4	O1-S2-N4-C5 5°; S2-N4-C5-C6 176°; O1-S2-C12-C13 56°	0.98
5	O1-S2-N4-C5 2°; S2-N4-C5-C6 -70°; O1-S2-C12-C13 67°	1.10